Tautomers, calculated (gas phase, 298.15 K, machine-learned potential, ±1.4 kJ/mol)

{"tautomer_a": "NC(O)=C1COO1", "tautomer_b": "NC(=O)C1COO1", "delta_h_a_to_b_kj_per_mol": -118, "delta_g_a_to_b_kj_per_mol": -115}
{"tautomer_a": "N=C(O)C1COO1", "tautomer_b": "NC(=O)C1COO1", "delta_h_a_to_b_kj_per_mol": -56, "delta_g_a_to_b_kj_per_mol": -56}